Computed enthalpies of isomers (gas phase, 298.15 K)

**C10H16N2O4 (±0.7 kcal/mol)**

isomer: ΔH relative to the lowest isomer listed (kcal/mol)
CC(=O)N(C(=O)O)[C@H]1CCC[C@H](C(N)=O)C1: 0.0
CC[C@]1(/C=N/O)CC[C@@H](C(=O)O)[C@@H]1NC=O: 61.1
CCOc1ncc(O[C@H](CCO)OC)cn1: 75.7

**C11H14O2 (±0.6 kcal/mol)**

CCc1cccc(CCC(=O)O)c1: 0.0
CC(=O)O[C@H](C)Cc1ccccc1: 5.7
CO[C@H]1CO[C@H](c2ccccc2)C1: 39.5
COc1ccc(C/C=C/CO)cc1: 47.1
C=C(C)/C=C/C=C/C=C/C(=O)OC: 51.5
O=C[C@H](CC1CCC1)c1ccco1: 58.9

**C8H12OS (±0.5 kcal/mol)**

C1CC[C@]23S[C@H]2OC[C@@H]3C1: 0.0
C1C[C@H]2[C@H]3CC[C@@H]3S[C@H]2O1: 27.5
C=C[C@]12CC[C@H]1COCS2: 29.1
C#COC[C@]1(S)CC[C@H]1C: 63.4

**C9H14N2O2S (±0.6 kcal/mol)**

NCCNS(=O)(=O)Cc1ccccc1: 0.0
C=C[C@H](NC(C)=O)S/C=C/NC(C)=O: 0.1
C[S@](=O)[C@@](N)(O)Cc1ccc(N)cc1: 1.5
NCCS(=O)(=O)NCc1ccccc1: 2.5
CCc1cc(CN)cc(S(C)(=O)=O)n1: 4.2
CO[C@H]1CSC[C@@H](N(C#N)C(C)=O)C1: 8.2
CCN1C[C@H](C#N)[C@](O)(S)[C@H]1C(C)=O: 10.2
CNS(=O)(=O)c1cccc(N(C)C)c1: 13.2

**C16H17FN6S (±0.3 kcal/mol)**

C[C@H](/N=C/c1nc2cccnc2c2snnc12)[C@H]1CNCC[C@@H]1F: 0.0
C[C@H](/N=C/c1nc2cccnc2c2snnc12)[C@@H]1CNCC[C@H]1F: 0.9
C[C@H](/N=C/c1nc2cccnc2c2snnc12)[C@H]1CNCC[C@H]1F: 2.5
C[C@H](/N=C\c1nc2cccnc2c2snnc12)[C@H]1CNCC[C@H]1F: 3.5

**C7H10O3 (±0.2 kcal/mol)**

C=C(C)C(=O)/C=C/C(O)O: 0.0
C=C(C)C(=O)/C=C\C(O)O: 0.4

**C5H8N2O2S2 (±0.5 kcal/mol)**

CCc1nc(S(C)(=O)=O)ns1: 0.0
CS(=O)(=O)c1csc(CN)n1: 0.8
CS(=O)(=O)c1nc(CN)cs1: 4.0
CS(=O)(=O)c1cc(CN)ns1: 5.8

**C8H12 (±0.4 kcal/mol)**

C=C[C@H]1CC=CCC1: 0.0
C=CC/C=C/C=C/C: 14.4
C=C/C=C(\C)C1CC1: 20.5
C#C/C=C\CC(C)C: 26.5
C=CC/C=C/C1CC1: 27.1
C#CCCCC(=C)C: 28.7